Conformers (computed, isolated molecules, atoms numbered as in the SMILES, hydrogens last, ±0.4 kJ/mol)

**NN1CCC(F)CC1**

conformer	shape	ΔE (kJ/mol)
1	H9-N1-N2-C3 81°; N1 on N2 equatorial; F6 on C5 axial	0.00
2	H9-N1-N2-C3 -175°; N1 on N2 equatorial; F6 on C5 axial	10.55
3	H9-N1-N2-C3 153°; N1 on N2 axial; F6 on C5 equatorial	10.63
4	H9-N1-N2-C3 174°; N1 on N2 axial; F6 on C5 equatorial	19.87

**NN1CCC(O)CC1**

conformer	shape	ΔE (kJ/mol)
1	H9-N1-N2-C3 -41°; C4-C5-O6-H16 -177°; N1 on N2 equatorial; O6 on C5 equatorial	0.00
2	H9-N1-N2-C3 -81°; C4-C5-O6-H16 -60°; N1 on N2 equatorial; O6 on C5 equatorial	0.17
3	H9-N1-N2-C3 -80°; C4-C5-O6-H16 -179°; N1 on N2 equatorial; O6 on C5 axial	0.56
4	H9-N1-N2-C3 -81°; C4-C5-O6-H16 56°; N1 on N2 equatorial; O6 on C5 axial	3.14
5	H9-N1-N2-C3 178°; C4-C5-O6-H16 59°; N1 on N2 equatorial; O6 on C5 equatorial	9.45

**NN1CCC([N+](=O)[O-])CC1**

conformer	shape	ΔE (kJ/mol)
1	H11-N1-N2-C3 -77°; C4-C5-N6-O7 -121°; N1 on N2 equatorial; N6 on C5 equatorial	0.00
2	H11-N1-N2-C3 -76°; C4-C5-N6-O7 -172°; N1 on N2 equatorial; N6 on C5 axial	0.89
3	H11-N1-N2-C3 -177°; C4-C5-N6-O7 -119°; N1 on N2 equatorial; N6 on C5 equatorial	9.08
4	H11-N1-N2-C3 -93°; C4-C5-N6-O7 51°; N1 on N2 axial; N6 on C5 axial	13.21
5	H11-N1-N2-C3 -177°; C4-C5-N6-O7 118°; N1 on N2 equatorial; N6 on C5 axial	17.31

**NN1CCC(c2ccccc2)CC1**

conformer	shape	ΔE (kJ/mol)
1	H14-N1-N2-C3 -41°; C4-C5-C6-C7 -63°; N1 on N2 equatorial; C6 on C5 equatorial	0.00
2	H14-N1-N2-C3 67°; C4-C5-C6-C7 -61°; N1 on N2 equatorial; C6 on C5 equatorial	9.36
3	H14-N1-N2-C3 79°; C4-C5-C6-C7 -60°	28.24

**O=C(O)C1CCN(C(F)(F)F)CC1**

conformer	shape	ΔE (kJ/mol)
1	O1-C2-O3-H14 0°; O1-C2-C4-C5 -4°; C6-N7-C8-F9 56°; C2 on C4 equatorial; C8 on N7 equatorial	0.00
2	O1-C2-O3-H14 0°; O1-C2-C4-C5 126°; C6-N7-C8-F9 176°; C2 on C4 axial; C8 on N7 equatorial	1.46
3	O1-C2-O3-H14 0°; O1-C2-C4-C5 -118°; C6-N7-C8-F9 64°; C2 on C4 equatorial; C8 on N7 equatorial	3.27
4	O1-C2-O3-H14 -179°; O1-C2-C4-C5 -107°; C6-N7-C8-F9 56°; C2 on C4 equatorial; C8 on N7 equatorial	22.91
5	O1-C2-O3-H14 1°; O1-C2-C4-C5 10°; C6-N7-C8-F9 48°	23.51

**O=C(O)C1CCN(CO)CC1**

conformer	shape	ΔE (kJ/mol)
1	O1-C2-O3-H12 -1°; O1-C2-C4-C5 112°; C6-N7-C8-O9 62°; N7-C8-O9-H20 78°; C2 on C4 equatorial; C8 on N7 equatorial	0.00
2	O1-C2-O3-H12 0°; O1-C2-C4-C5 130°; C6-N7-C8-O9 70°; N7-C8-O9-H20 53°; C2 on C4 axial; C8 on N7 equatorial	2.06
3	O1-C2-O3-H12 0°; O1-C2-C4-C5 -177°; C6-N7-C8-O9 61°; N7-C8-O9-H20 77°; C2 on C4 equatorial; C8 on N7 equatorial	4.42
4	O1-C2-O3-H12 0°; O1-C2-C4-C5 -14°; C6-N7-C8-O9 -64°; N7-C8-O9-H20 177°; C2 on C4 axial; C8 on N7 equatorial	6.95
5	O1-C2-O3-H12 -1°; O1-C2-C4-C5 115°; C6-N7-C8-O9 -167°; N7-C8-O9-H20 -148°; C2 on C4 equatorial; C8 on N7 equatorial	13.26